**Computed tautomeric equilibria (gas phase, 298.15 K, machine-learned potential, ±1.9 kJ/mol)**

tautomer A	tautomer B	ΔH (A to B) (kJ/mol)	ΔG (A to B) (kJ/mol)	B at equilibrium (%)
COC(=O)CC(O)=CCC#N	COC(=O)C=C(O)CCC#N	-38.8	-38.0	>99
COC(=O)CC(O)=CCC#N	COC(=O)CC(=O)CCC#N	-31.7	-35.4	>99
COC(=O)CC(O)=CCC#N	COC(O)=CC(O)=CCC#N	90.9	90.6	<1
COC(=O)CC(O)=CCC#N	COC(O)=CC(=O)CCC#N	-8.7	-7.7	96
C#Cc1nc(CC)c[nH]1	C#Cc1ncc(CC)[nH]1	3.2	2.9	24
O=C(O)CC=CS	OC(O)=CCC=S	96.5	97.8	<1
O=C(O)CC=CS	OC(O)=CC=CS	78.7	80.3	<1
O=C(O)CC=CS	O=C(O)CCC=S	3.9	2.0	31